Computed geometry (isolated molecules, Å, at the energy minimum)

CO[C@H]1[C@H](NC(C)=O)NC[C@H]1C(F)F, C8H14F2N2O2

28
C8H14F2N2O2
C -0.672 -0.223 1.615
H -1.104 -0.483 -0.527
C 0.836 0.439 -0.107
O -1.346 1.474 0.097
H 1.367 -2.853 -3.074
C 1.291 -1.017 -2.015
F -1.914 -0.495 3.581
H -2.174 2.791 -1.193
H -0.868 1.807 -1.905
C -2.013 -0.106 2.278
H 0.795 0.237 3.165
C 0.406 0.653 2.238
C -1.725 1.803 -1.231
C 2.057 -2.202 -2.544
N 1.441 -0.743 -0.697
H -2.430 0.897 2.252
H 2.794 -1.844 -3.261
H 2.107 -1.237 -0.129
H -2.455 1.083 -1.607
H 0.972 1.273 -0.796
H -0.368 -1.271 1.656
F -2.898 -0.949 1.680
H 1.988 1.514 1.214
C -0.664 0.239 0.163
O 0.570 -0.334 -2.729
H 2.562 -2.765 -1.763
N 1.444 0.667 1.198
H 0.002 1.649 2.441

Rotational constants (GHz): 1.037, 0.406, 0.379

CO[C@H]1[C@H](NC(C)=O)NC[C@@H]1C(F)F, C8H14F2N2O2

28
C8H14F2N2O2
C -0.289 -1.824 -0.427
N -0.627 -0.043 -2.008
C -0.956 -2.399 0.791
H 3.939 -0.679 -0.388
H 0.716 -0.435 0.967
H -2.200 -0.932 -0.945
H -2.228 2.835 1.275
C -1.194 3.078 1.507
H -1.545 -1.929 -2.235
O 0.967 2.103 1.166
F -1.828 -3.378 0.421
H -0.982 4.095 1.180
C 0.688 -0.686 -0.096
H -1.041 3.034 2.582
H 3.019 -0.390 1.110
C -1.280 -1.232 -1.446
O 1.969 -1.089 -0.535
C -0.212 2.146 0.846
H -0.261 -2.824 1.514
C 0.167 0.511 -0.926
N -0.709 1.352 -0.134
H -1.627 1.521 -0.505
H 0.001 -0.321 -2.750
H 2.895 0.757 -0.226
C 3.008 -0.299 0.021
F -1.690 -1.448 1.435
H 0.999 1.097 -1.313
H 0.298 -2.622 -0.881

Rotational constants (GHz): 0.834, 0.525, 0.431

CO[C@H]1[C@@H](NC(C)=O)NC[C@H]1C(F)F, C8H14F2N2O2

28
C8H14F2N2O2
H -0.203 0.839 1.759
C 1.051 -1.451 1.564
H -3.635 1.188 -1.080
H 1.303 -0.990 2.527
C 0.974 0.405 -0.006
H 2.840 -0.444 0.809
F 2.807 -2.836 -0.180
H 1.242 -2.519 1.636
H 1.037 1.127 -3.199
H 1.118 2.305 -1.870
C 1.353 1.281 -2.172
H 2.427 1.116 -2.100
C 1.868 -0.781 0.451
O 0.634 0.351 -1.379
H 1.448 1.364 0.209
H 1.241 -2.110 -1.175
H -4.655 0.452 0.178
N -0.319 -1.181 1.148
C -3.850 1.157 -0.014
H -4.183 2.141 0.310
O -2.737 0.544 2.013
C 2.135 -1.756 -0.671
C -2.655 0.762 0.814
C -0.301 0.243 0.843
H -1.439 0.656 -0.851
N -1.468 0.697 0.154
F 2.961 -1.191 -1.597
H -0.994 -1.369 1.878

Rotational constants (GHz): 1.247, 0.402, 0.331

CO[C@H]1[C@H](NN)CO[C@@]2(N(C)C)C[C@@H](C)CN[C@]12O, C12H26N4O3

45
C12H26N4O3
H -0.765 1.623 -0.446
H -3.074 1.154 -1.151
C 1.197 -1.950 0.006
H -0.093 -4.754 -1.571
C -3.126 1.836 -0.300
H 0.436 -4.603 0.106
C 0.841 -0.467 0.079
H -0.473 3.867 3.458
N 1.237 0.333 -1.075
H 0.430 4.810 2.471
C -0.167 1.802 1.598
O -2.384 1.352 0.804
H -0.516 1.407 2.560
N -1.512 -1.040 -0.469
H 2.928 1.158 -1.947
H 2.230 -2.060 -0.326
H -2.463 -0.913 -0.140
H -1.375 -2.952 0.458
H -2.763 2.818 -0.618
H 1.593 -4.383 -1.207
C -0.663 -0.335 0.449
H -1.349 3.414 1.493
C 1.313 1.466 1.409
H 0.713 1.191 -2.883
H -0.020 -0.751 2.231
C 2.665 0.295 -1.334
H -0.562 0.187 -2.157
H 1.134 -2.376 1.008
H 1.691 2.036 0.561
C -1.202 -2.474 -0.513
H -1.868 -2.936 -1.243
H 1.874 1.729 2.300
H 3.220 0.348 -0.402
N 0.206 3.853 2.703
C -1.008 1.155 0.509
O -0.835 -0.916 1.742
N -0.349 3.245 1.529
C 0.247 -2.712 -0.921
H 0.815 -0.568 -2.962
O 1.538 0.064 1.213
C 0.563 -4.200 -0.900
H 0.375 -2.344 -1.940
H 2.976 -0.607 -1.880
H -4.158 1.925 0.028
C 0.504 0.273 -2.328

Rotational constants (GHz): 0.595, 0.310, 0.267

CO[C@H]1[C@@H](NN)CO[C@]2(N(C)C)C[C@H](C)CN[C@]12O, C12H26N4O3

45
C12H26N4O3
H -0.861 0.848 2.691
C -0.289 -2.429 2.485
C -0.937 -0.193 2.992
C 1.310 1.779 -2.996
H -2.234 2.606 -0.172
H 2.089 -1.071 -2.206
C 2.024 -0.686 -1.189
C 0.921 0.396 -1.134
H 1.994 1.079 -3.477
C 1.622 -1.807 -0.226
C -3.922 0.420 -0.430
H -1.591 1.468 -1.356
H -4.491 1.347 -0.360
H 0.088 0.063 -1.765
C -0.356 -0.777 0.666
O 1.360 1.662 -1.586
H 1.316 0.163 1.906
H -1.993 -0.490 2.996
H -2.787 0.791 1.344
H 3.291 0.316 0.003
H -4.530 -0.382 -0.012
H 3.793 1.466 -1.795
N 3.364 -0.254 -0.831
H -2.351 -1.572 0.756
H -1.314 -2.794 2.335
C 0.389 0.556 0.298
H 4.983 0.341 -1.794
H 0.293 1.606 -3.359
H 0.388 -3.063 1.924
N 3.987 0.476 -1.893
C -1.827 -0.780 0.215
H 1.907 -2.780 -0.617
H -0.055 -2.512 3.545
H -0.553 -0.302 4.006
C -1.732 1.644 -0.277
O 1.497 0.748 1.147
H 1.607 2.796 -3.241
O 0.208 -1.852 -0.065
H 0.058 2.512 0.186
H 2.120 -1.662 0.734
H -3.762 0.201 -1.488
N -0.132 -1.031 2.105
C -2.593 0.537 0.302
N -0.484 1.704 0.469
H -1.813 -1.088 -0.834

Rotational constants (GHz): 0.564, 0.342, 0.265

CO[C@H]1[C@H]2[C@H](Br)CNC[C@@]2(CCO)CO[C@@H]1NN, C11H22BrN3O3

40
C11H22BrN3O3
O -0.425 -1.837 1.075
C 2.131 -0.598 -0.112
H 2.737 -1.129 -0.854
H -0.530 1.384 3.751
H -2.378 -0.212 -3.096
H 2.101 -1.214 0.786
Br 0.105 3.402 -1.387
H -0.530 1.150 -2.817
H 0.625 -2.615 -0.450
C 0.694 -0.481 -0.678
C 0.837 2.044 -0.161
C -0.048 -1.772 -0.286
H 0.783 2.547 0.800
H -2.331 -0.569 -0.298
H -2.959 -2.638 0.356
H -0.135 -0.343 3.925
H 1.134 0.877 4.119
H 2.428 1.620 -1.569
H -0.925 0.936 -0.700
H 1.608 0.073 -2.580
C 0.232 0.621 3.569
H -0.916 -1.916 -0.932
O -1.664 -0.568 -2.564
N -2.515 -0.691 0.693
H -4.242 -1.660 0.658
O 0.584 0.577 2.201
N 2.798 0.654 0.245
H -1.209 1.371 1.582
H 0.907 -1.520 -2.539
H 2.621 0.825 1.226
H -0.292 -0.095 -4.047
H -1.566 -0.973 2.467
H 2.885 2.680 -0.253
C -1.291 -0.766 1.436
C 0.740 -0.484 -2.225
C -0.528 0.551 1.322
C -0.452 0.074 -2.979
C 2.301 1.795 -0.501
N -3.291 -1.867 0.928
C -0.025 0.766 -0.110

Rotational constants (GHz): 0.421, 0.273, 0.241